Conformers (computed, gas phase, atoms numbered as in the SMILES, hydrogens last, machine-learned potential, ±0.1 kcal/mol):

N#CC[C@@H]1CC[C@@H]([C@@H]2CO2)C1=O:

conformer: shape, relative energy (kcal/mol)
1: C2-C3-C4-C5 -63°; C6-C7-C8-C9 144°, 0.00
2: C2-C3-C4-C5 51°; C6-C7-C8-C9 142°, 0.01
3: C2-C3-C4-C5 51°; C6-C7-C8-C9 151°, 0.57
4: C2-C3-C4-C5 -66°; C6-C7-C8-C9 152°, 1.17
5: C2-C3-C4-C5 -64°; C6-C7-C8-C9 33°, 1.55

N#CC[C@@H]1CC[C@H]([C@@H]2CO2)C1=O:

1: C2-C3-C4-C5 -65°; C6-C7-C8-C9 41°, 0.00
2: C2-C3-C4-C5 -63°; C6-C7-C8-C9 25°, 0.25
3: C2-C3-C4-C5 54°; C6-C7-C8-C9 152°, 0.62
4: C2-C3-C4-C5 -64°; C6-C7-C8-C9 152°, 1.11
5: C2-C3-C4-C5 51°; C6-C7-C8-C9 151°, 1.25

N#CC[C@@H]1CC[C@H](C=O)C1=O:

1: C2-C3-C4-C5 -65°; C6-C7-C8-O9 3°, 0.00
2: C2-C3-C4-C5 55°; C6-C7-C8-O9 9°, 0.44
3: C2-C3-C4-C5 -65°; C6-C7-C8-O9 2°, 1.79
4: C2-C3-C4-C5 51°; C6-C7-C8-O9 15°, 2.59
5: C2-C3-C4-C5 -179°; C6-C7-C8-O9 -6°, 3.68

N#CC[C@@H]1CC[C@H](CC(=O)O)C1=O:

1: C2-C3-C4-C5 -65°; C6-C7-C8-C9 -63°; C7-C8-C9-O10 -2°; C8-C9-O11-H24 179°, 0.00
2: C2-C3-C4-C5 52°; C6-C7-C8-C9 73°; C7-C8-C9-O10 11°; C8-C9-O11-H24 -179°, 1.34
3: C2-C3-C4-C5 -67°; C6-C7-C8-C9 72°; C7-C8-C9-O10 10°; C8-C9-O11-H24 -179°, 1.83
4: C2-C3-C4-C5 50°; C6-C7-C8-C9 171°; C7-C8-C9-O10 -28°; C8-C9-O11-H24 178°, 1.92
5: C2-C3-C4-C5 44°; C6-C7-C8-C9 -52°; C7-C8-C9-O10 94°; C8-C9-O11-H24 170°, 2.03

N#CC[C@@H]1CC[C@@H](CCl)C1=O:

1: C2-C3-C4-C5 53°; C6-C7-C8-Cl9 58°, 0.00
2: C2-C3-C4-C5 -63°; C6-C7-C8-Cl9 59°, 0.19
3: C2-C3-C4-C5 54°; C6-C7-C8-Cl9 -64°, 0.63
4: C2-C3-C4-C5 -64°; C6-C7-C8-Cl9 -64°, 0.72
5: C2-C3-C4-C5 -167°; C6-C7-C8-Cl9 59°, 2.64

N#CC[C@@H]1CC[C@H](CCl)C1=O:

1: C2-C3-C4-C5 -64°; C6-C7-C8-Cl9 -54°, 0.00
2: C2-C3-C4-C5 54°; C6-C7-C8-Cl9 68°, 0.20
3: C2-C3-C4-C5 -64°; C6-C7-C8-Cl9 69°, 0.71
4: C2-C3-C4-C5 50°; C6-C7-C8-Cl9 -54°, 1.23
5: C2-C3-C4-C5 -168°; C6-C7-C8-Cl9 -53°, 1.94